**Electron affinities of radicals, calculated (isolated molecules, 298.15 K, from a machine-learned potential, ±0.5 kcal/mol)**

| radical | anion | electron affinity (kcal/mol) |
| --- | --- | --- |
| [CH2]C(=O)c1nsc(S)n1 | [CH2-]C(=O)c1nsc(S)n1 | 52.1 |
| O=C(O)[C](Cl)CO | O=C(O)[C-](Cl)CO | 52.2 |
| CCC([O])C=CC=O | CCC([O-])C=CC=O | 60.9 |
| N=C(C[S])OCB(O)O | N=C(C[S-])OCB(O)O | 66.7 |
| COC(=O)C=CC([NH])=O | COC(=O)C=CC([NH-])=O | 75.6 |
| N=C(CS)OCB([O])O | N=C(CS)OCB([O-])O | 80.5 |
| CC(=O)c1nsc([S])n1 | CC(=O)c1nsc([S-])n1 | 81.6 |
| [O]C(=O)C(Cl)CO | O=C([O-])C(Cl)CO | 98.4 |